Bonds broken and formed (calculated, isolated molecules, 298.15 K, bond dissociation enthalpies in kJ/mol, from a machine-learned potential, ±2 kJ/mol):

CCC(=O)OC(C)=O + OO (hydrogen peroxide) → CO (methanol) + CCC(=O)OC(=O)O: ΔH -260 kJ/mol
  broken: C-C in CCC(=O)OC(C)=O 378, O-O in OO (hydrogen peroxide) 210
  formed: C-O in CO (methanol) 384, C-O in CCC(=O)OC(=O)O 464